(CaS)5 clusters by shape (±0.4 kcal/mol), computed:

| shape | neighbours per atom | length × width × height (Å) | energy above the lowest (kcal/mol) |
| --- | --- | --- | --- |
| flat ring | 2.0 | 8.0 × 8.0 × 0.0 | 97.8 |
| flat sheet | 2.6 | 10.5 × 3.0 × 0.0 | 44.7 |
| irregular | 3.2 | 4.9 × 4.9 × 3.4 | 0.0 |

Lowest (Å):
atom,x,y,z
Ca,1.070,-0.117,2.114
S,2.210,2.021,1.284
Ca,0.343,-0.286,-2.934
S,1.650,1.890,-2.600
Ca,0.343,2.325,-0.442
S,2.773,-1.863,1.334
Ca,1.076,-2.729,-0.377
S,2.212,-1.994,-2.551
Ca,2.953,0.119,-0.744
S,-0.426,-0.364,-0.242

---

(CsF)24 clusters by shape (from a machine-learned potential, ±0.017 eV):

| shape | neighbours per atom | length × width × height (Å) | energy above the lowest of the shapes tried (eV) |
| --- | --- | --- | --- |
| stack of 8 rings of 6 atoms | 3.8 | 20.0 × 5.9 × 5.1 | 1.74 |
| stack of 6 rings of 8 atoms | 3.7 | 14.4 × 7.1 × 7.0 | 2.44 |
| stack of 4 rings of 12 atoms | 3.5 | 10.8 × 10.8 × 8.7 | 3.82 |
| block of 2 × 4 × 6 atoms | 4.2 | 14.5 × 8.8 × 3.1 | 0.44 |
| block of 3 × 4 × 4 atoms | 4.3 | 9.0 × 9.0 × 6.0 | 0.00 |

Lowest (Å):
atom,x,y,z
Cs,0.285,0.295,0.306
F,0.215,0.329,3.049
Cs,0.137,0.184,6.001
F,0.317,0.488,8.708
F,0.218,3.038,0.336
Cs,0.052,3.184,3.190
F,0.148,3.073,6.120
Cs,0.133,3.194,9.009
Cs,0.138,5.991,0.193
F,0.143,6.113,3.082
Cs,0.065,6.002,6.012
F,0.207,6.148,8.868
F,0.317,8.698,0.494
Cs,0.130,9.002,3.200
F,0.208,8.859,6.153
Cs,0.265,8.891,8.896
F,3.076,0.292,0.302
Cs,3.068,0.125,3.215
F,3.069,0.205,6.107
Cs,3.066,0.165,9.033
Cs,3.071,3.205,0.126
F,3.063,3.070,3.074
Cs,3.067,3.126,6.068
F,3.062,3.092,8.989
F,3.069,6.098,0.215
Cs,3.062,6.063,3.136
F,3.066,6.122,6.132
Cs,3.060,5.985,9.081
Cs,3.066,9.024,0.171
F,3.061,8.984,3.098
Cs,3.061,9.070,5.991
F,3.055,8.897,8.904
Cs,5.866,0.301,0.315
F,5.922,0.337,3.057
Cs,6.001,0.191,6.008
F,5.814,0.495,8.714
F,5.925,3.044,0.344
Cs,6.070,3.192,3.198
F,5.987,3.080,6.127
Cs,5.993,3.201,9.015
Cs,6.000,5.998,0.200
F,5.982,6.121,3.089
Cs,6.069,6.012,6.018
F,5.913,6.155,8.874
F,5.814,8.705,0.499
Cs,5.992,9.010,3.206
F,5.914,8.867,6.160
Cs,5.846,8.898,8.903

---

(LiCl)16 clusters by shape (±1.7 kJ/mol):

| shape | neighbours per atom | length × width × height (Å) | energy above the lowest of the shapes tried (kJ/mol) |
| --- | --- | --- | --- |
| stack of 4 rings of 8 atoms | 3.5 | 7.4 × 6.1 × 6.0 | 80 |
| hollow cage | 3.0 | 8.1 × 7.5 × 7.4 | 46 |
| block of 2 × 4 × 4 atoms | 4.0 | 7.5 × 7.5 × 2.7 | 0 |

Lowest (Å):
Li (0.22, 0.12, 0.11); Cl (-0.18, -0.21, 2.35); Li (0.13, -0.04, 4.76); Cl (-0.09, -0.11, 7.12); Cl (-0.19, 2.36, -0.20); Li (0.02, 2.27, 2.28); Cl (-0.17, 2.32, 4.71); Li (0.13, 2.25, 7.07); Li (0.11, 4.76, -0.01); Cl (-0.18, 4.69, 2.35); Li (0.03, 4.74, 4.77); Cl (-0.17, 4.66, 7.25); Cl (-0.12, 7.12, -0.07); Li (0.11, 7.05, 2.29); Cl (-0.19, 7.22, 4.70); Li (0.22, 6.90, 6.94); Cl (2.45, -0.08, -0.10); Li (2.23, -0.03, 2.26); Cl (2.54, -0.22, 4.67); Li (2.14, 0.10, 6.91); Li (2.22, 2.28, -0.03); Cl (2.52, 2.33, 2.33); Li (2.33, 2.27, 4.76); Cl (2.54, 2.34, 7.24); Cl (2.52, 4.68, -0.20); Li (2.33, 4.75, 2.28); Cl (2.53, 4.69, 4.71); Li (2.24, 4.75, 7.07); Li (2.11, 6.92, 0.13); Cl (2.52, 7.24, 2.37); Li (2.22, 7.05, 4.78); Cl (2.45, 7.11, 7.14)